**Conformers (computed, gas phase, atoms numbered as in the SMILES, hydrogens last, ±0.4 kJ/mol)**

**CC(=O)[C@]1(C)CC[C@H](N)[C@](C(=O)OCN)([Si](C)(C)C)S1**

| conformer | shape | ΔE (kJ/mol) |
| --- | --- | --- |
| 1 | C1-C2-C4-C5 -54°; C7-C8-N9-H32 -64°; C8-C10-C11-O12 144°; C10-C11-O13-C14 -176°; C11-O13-C14-N15 -73°; C2 on C4 equatorial; C5 on C4 axial; N9 on C8 axial; C11 on C10 axial; Si16 on C10 equatorial | 0.0 |
| 2 | C1-C2-C4-C5 -54°; C7-C8-N9-H32 163°; C8-C10-C11-O12 138°; C10-C11-O13-C14 -177°; C11-O13-C14-N15 -73°; C2 on C4 equatorial; C5 on C4 axial; N9 on C8 axial; C11 on C10 axial; Si16 on C10 equatorial | 7.5 |
| 3 | C1-C2-C4-C5 -53°; C7-C8-N9-H32 -63°; C8-C10-C11-O12 -30°; C10-C11-O13-C14 174°; C11-O13-C14-N15 175°; C2 on C4 equatorial; C5 on C4 axial; N9 on C8 axial; C11 on C10 axial; Si16 on C10 equatorial | 16.0 |
| 4 | C1-C2-C4-C5 -76°; C7-C8-N9-H32 36°; C8-C10-C11-O12 140°; C10-C11-O13-C14 -179°; C11-O13-C14-N15 73°; C2 on C4 equatorial; C5 on C4 axial; N9 on C8 axial; C11 on C10 axial; Si16 on C10 equatorial | 20.1 |
| 5 | C1-C2-C4-C5 -166°; C7-C8-N9-H32 49°; C8-C10-C11-O12 -30°; C10-C11-O13-C14 176°; C11-O13-C14-N15 179°; C2 on C4 equatorial; C5 on C4 axial; N9 on C8 axial; C11 on C10 axial; Si16 on C10 equatorial | 20.2 |

**CC(=O)[C@]1(C)CC[C@H](N)[C@@](C(=O)OCN)([Si](C)(C)C)S1**

| conformer | shape | ΔE (kJ/mol) |
| --- | --- | --- |
| 1 | C1-C2-C4-C5 45°; C7-C8-N9-H32 -73°; C8-C10-C11-O12 3°; C10-C11-O13-C14 -177°; C11-O13-C14-N15 -73°; C2 on C4 axial; C5 on C4 equatorial; N9 on C8 equatorial; C11 on C10 axial; Si16 on C10 equatorial; hydrogen bond N9-H···O12 2.17 Å | 0.0 |
| 2 | C1-C2-C4-C5 -43°; C7-C8-N9-H32 60°; C8-C10-C11-O12 26°; C10-C11-O13-C14 172°; C11-O13-C14-N15 -149°; hydrogen bond N9-H···O12 2.21 Å; hydrogen bond N15-H···O3 2.27 Å | 5.4 |
| 3 | C1-C2-C4-C5 -52°; C7-C8-N9-H32 61°; C8-C10-C11-O12 19°; C10-C11-O13-C14 -176°; C11-O13-C14-N15 71°; hydrogen bond N9-H···O12 2.25 Å | 14.1 |
| 4 | C1-C2-C4-C5 -79°; C7-C8-N9-H32 -179°; C8-C10-C11-O12 -108°; C10-C11-O13-C14 -176°; C11-O13-C14-N15 67° | 16.3 |
| 5 | C1-C2-C4-C5 -70°; C7-C8-N9-H32 170°; C8-C10-C11-O12 -77°; C10-C11-O13-C14 -175°; C11-O13-C14-N15 -180°; C2 on C4 axial; C5 on C4 equatorial; N9 on C8 equatorial; C11 on C10 axial; Si16 on C10 equatorial | 24.3 |

**CC(=O)[C@]1(C)CC[C@@H](N)[C@@](C(=O)OCN)([Si](C)(C)C)S1**

| conformer | shape | ΔE (kJ/mol) |
| --- | --- | --- |
| 1 | C1-C2-C4-C5 -54°; C7-C8-N9-H32 -162°; C8-C10-C11-O12 46°; C10-C11-O13-C14 178°; C11-O13-C14-N15 -69°; C2 on C4 axial; C5 on C4 equatorial; N9 on C8 axial; C11 on C10 axial; Si16 on C10 equatorial; hydrogen bond N15-H···O3 2.30 Å | 0.0 |
| 2 | C1-C2-C4-C5 -57°; C7-C8-N9-H32 63°; C8-C10-C11-O12 32°; C10-C11-O13-C14 -171°; C11-O13-C14-N15 -78°; C2 on C4 axial; C5 on C4 equatorial; N9 on C8 axial; C11 on C10 axial; Si16 on C10 equatorial | 16.6 |
| 3 | C1-C2-C4-C5 -49°; C7-C8-N9-H32 63°; C8-C10-C11-O12 35°; C10-C11-O13-C14 -178°; C11-O13-C14-N15 178°; C2 on C4 axial; C5 on C4 equatorial; N9 on C8 axial; C11 on C10 axial; Si16 on C10 equatorial | 17.2 |
| 4 | C1-C2-C4-C5 -55°; C7-C8-N9-H32 -54°; C8-C10-C11-O12 -141°; C10-C11-O13-C14 179°; C11-O13-C14-N15 -179°; C2 on C4 axial; C5 on C4 equatorial; N9 on C8 axial; C11 on C10 axial; Si16 on C10 equatorial | 19.3 |

**CN[C@H](O)N(O)c1nsc(/C=N\c2ccncc2F)c1C=O**

| conformer | shape | ΔE (kJ/mol) |
| --- | --- | --- |
| 1 | C1-N2-C3-O4 -75°; N2-C3-O4-H28 175°; N2-C3-N5-O6 -59°; C3-N5-O6-H29 51°; C3-N5-C7-N8 -10°; hydrogen bond O4-H···N8 2.05 Å; hydrogen bond O6-H···N2 2.07 Å | 0.0 |
| 2 | C1-N2-C3-O4 -170°; N2-C3-O4-H28 34°; N2-C3-N5-O6 67°; C3-N5-O6-H29 51°; C3-N5-C7-N8 13°; hydrogen bond O6-H···O4 2.10 Å | 6.2 |
| 3 | C1-N2-C3-O4 41°; N2-C3-O4-H28 178°; N2-C3-N5-O6 -55°; C3-N5-O6-H29 45°; C3-N5-C7-N8 -15°; hydrogen bond O4-H···N8 1.99 Å; hydrogen bond O6-H···N2 2.00 Å | 9.0 |
| 4 | C1-N2-C3-O4 -175°; N2-C3-O4-H28 -52°; N2-C3-N5-O6 67°; C3-N5-O6-H29 107°; C3-N5-C7-N8 -113°; hydrogen bond O6-H···N8 1.96 Å | 16.6 |
| 5 | C1-N2-C3-O4 -175°; N2-C3-O4-H28 -70°; N2-C3-N5-O6 70°; C3-N5-O6-H29 -147°; C3-N5-C7-N8 12°; hydrogen bond O6-H···O22 1.78 Å | 17.9 |